Calculated reaction energies (gas phase, 298.15 K, ±0.9 kcal/mol):

reaction                                                                               type                                                            ΔH (kcal/mol)  ΔG (kcal/mol)
CN(C)c1ccc(C=O)c([N+](=O)[O-])n1 + O = CN(C)c1ccc(C=O)cn1 + O[N+](=O)[O-]              reverse of the nitration of the aromatic ring with nitric acid  25.8           24.7
CN(C)c1ccc(C=NO)cn1 + O = CN(C)c1ccc(C=O)cn1 + NO                                      reverse of the oxime formation                                  11.4           9.9
CO + Cc1ccc(N(C)C)nc1 = CN(C)c1ccc(CO)cn1 + C                                          reverse of the exchange of groups with methane                  -5.3           -3.1
CN(C)c1ccc(C(O)Cl)cn1 + Cl = CN(C)c1ccc(CO)cn1 + ClCl                                  reverse of the chlorination of a saturated carbon               33.2           32.4
CN(C)c1cc(Cl)c(Cc2ccccc2)cn1 + Cl = CN(C)c1ccc(Cc2ccccc2)cn1 + ClCl                    reverse of the chlorination of the aromatic ring                30.5           29.8
CN(C)c1ccc(C(Cl)c2ccccc2)cn1 + Cl = CN(C)c1ccc(Cc2ccccc2)cn1 + ClCl                    reverse of the chlorination of a saturated carbon               27.7           27.0
CN(C)c1ccc(Cc2ccccc2[N+](=O)[O-])nc1 + O = CN(C)c1ccc(Cc2ccccc2)nc1 + O[N+](=O)[O-]    reverse of the nitration of the aromatic ring with nitric acid  29.2           27.2
CN(C)c1cnc(Cc2ccccc2)c([N+](=O)[O-])c1 + O = CN(C)c1ccc(Cc2ccccc2)nc1 + O[N+](=O)[O-]  reverse of the nitration of the aromatic ring with nitric acid  28.1           26.3